Calculated isomers of C20H33N3 (gas phase, 298.15 K, machine-learned potential, ±1.4 kJ/mol)

isomer	ΔH relative to the lowest isomer listed (kJ/mol)
CN(C)c1cccc(CCC[C@@H]2CN[C@H]3CCCCN[C@@H]3C2)c1	0.0
CN(C)c1cccc(CCC[C@@H]2CN[C@@H]3CCCCN[C@H]3C2)c1	1.7
CN(C)c1cccc(CCC[C@@H]2CN[C@@H]3CCCCN[C@@H]3C2)c1	9.7
CN(C)c1cccc(CCC[C@@H]2CN[C@H]3CCCCN[C@H]3C2)c1	3.3